# Computed acidities of CC(=O)OC(C)(C)Cc1ccccc1 (isolated molecules, 298.15 K, ±0.6 kcal/mol)

ion formed: atom, deprotonation enthalpy (kcal/mol)
- [CH2-]C(=O)OC(C)(C)Cc1ccccc1: C, 367.7